Computed positions (Å), a relaxed molecule. Atoms in no particular order

23
C8H12O2S
C 0.498 1.526 -0.729
C -0.557 0.766 -0.886
H 0.392 2.599 -0.857
H 1.923 -0.052 -0.287
H 3.363 1.332 1.203
O -2.589 -2.835 -0.653
C 3.047 1.730 -0.961
C -2.512 -0.344 0.124
H 3.891 1.127 -1.253
H -1.861 -0.423 -1.987
C 1.845 1.021 -0.391
H -2.280 0.225 1.022
H -0.694 -3.343 1.384
H -0.083 -2.043 0.322
H -0.612 -1.668 1.999
C -1.613 0.003 -1.023
C 2.732 1.854 0.499
C -0.773 -2.291 1.123
H 2.333 2.792 0.853
S -2.430 -2.073 0.552
H -3.565 -0.203 -0.124
O -3.316 -2.285 1.660
H 2.858 2.588 -1.590

Bonds of each atom but hydrogen, with their lengths:
C1: C2 1.310, H3 1.086, C11 1.478
C2: C1 1.310, C16 1.310
O6: S20 1.435
C7: H9 1.078, C11 1.507, C17 1.499, H23 1.081
C8: H12 1.088, C16 1.498, S20 1.783, H21 1.091
C11: C1 1.478, H4 1.081, C7 1.507, C17 1.508
C16: C2 1.310, C8 1.498, H10 1.083
C17: H5 1.080, C7 1.499, C11 1.508, H19 1.079
C18: H13 1.087, H14 1.086, H15 1.087, S20 1.766
S20: O6 1.435, C8 1.783, C18 1.766, O22 1.434
O22: S20 1.434

Double bonds: C1=C2, C2=C16, O6=S20, S20=O22

SMILES: CS(=O)(=O)CC=C=CC1CC1

Atoms in the order of the SMILES: C18, S20, O22, O6, C8, C16, C2, C1, C11, C17, C7